Calculated geometry and vibrations (gas phase, Å, at the energy minimum)

CSc1cc(C)nc(CN)c1, C8H12N2S:

Harmonic vibrations (cm^-1): 36, 54, 74, 128, 163, 178, 200, 227, 250, 279, 313, 337, 407, 484, 536, 554, 563, 658, 746, 753, 850, 853, 872, 905, 928, 977, 979, 993, 1010, 1045, 1062, 1120, 1139, 1168, 1249, 1260, 1309, 1358, 1372, 1397, 1416, 1438, 1469, 1478, 1485, 1488, 1494, 1505, 1597, 1629, 1671, 3048, 3049, 3050, 3096, 3122, 3139, 3141, 3152, 3185, 3210, 3490, 3572
Zero-point energy: 119.7 kcal/mol
Entropy at 298.15 K (vibrations below 60 cm^-1 counted as 60): 455.7 J/(mol K)
Rotational constants (GHz): 1.312, 0.654, 0.449

23
CSc1cc(C)nc(CN)c1
H 0.848 -0.951 3.592
H -2.716 -0.553 -2.537
H 2.217 -1.889 -1.021
H 1.278 0.746 3.458
C 0.141 -0.005 1.818
C -1.131 0.322 1.367
C 2.022 -0.830 -1.201
N 3.263 -0.102 -0.972
C -1.404 0.281 -0.002
C 0.869 -0.408 -0.319
H -3.949 0.713 -2.652
H 3.471 -0.141 0.019
C -0.375 -0.093 -0.861
H -0.381 0.293 3.884
H -2.238 1.155 -2.748
H 3.123 0.878 -1.187
S -3.022 0.715 -0.508
N 1.130 -0.366 0.988
C 0.481 0.025 3.278
H 1.740 -0.729 -2.249
H -0.515 -0.143 -1.931
H -1.901 0.606 2.072
C -2.953 0.479 -2.287

3-(2-hydroxyethyl)pyridine, OCCc1cccnc1, C7H9NO:

Harmonic vibrations (cm^-1): 45, 92, 158, 253, 329, 346, 407, 432, 506, 593, 636, 730, 792, 813, 877, 945, 955, 974, 1005, 1042, 1053, 1061, 1094, 1136, 1191, 1213, 1229, 1250, 1278, 1363, 1374, 1388, 1422, 1458, 1484, 1513, 1518, 1620, 1642, 3010, 3046, 3100, 3110, 3161, 3173, 3178, 3208, 3821
Zero-point energy: 94.4 kcal/mol
Entropy at 298.15 K (vibrations below 60 cm^-1 counted as 60): 373.3 J/(mol K)
Rotational constants (GHz): 3.436, 1.106, 0.974

18
OCCc1cccnc1
H 1.662 -0.192 -1.623
H -0.296 3.094 1.260
H -2.667 2.356 1.320
C -0.589 2.165 0.792
C 1.549 -1.690 -0.096
H 2.099 -1.098 0.642
H 2.259 -2.342 -0.601
C -1.440 -0.133 -0.360
C 0.339 1.361 0.150
C -1.917 1.754 0.824
C -0.083 0.176 -0.449
H 1.382 1.650 0.105
H -1.813 -1.041 -0.819
O 0.621 -2.549 0.539
C 0.885 -0.762 -1.109
H 0.370 -1.370 -1.853
H -0.010 -2.005 1.016
N -2.349 0.625 0.261

CC(=O)OC(=O)CCC(=O)S(C)(=O)=O, C7H10O6S:

Harmonic vibrations (cm^-1): 16, 27, 30, 50, 82, 105, 135, 140, 163, 187, 201, 236, 262, 305, 330, 369, 384, 433, 503, 516, 537, 549, 574, 606, 690, 725, 770, 803, 894, 955, 969, 978, 995, 1028, 1034, 1072, 1082, 1165, 1184, 1194, 1230, 1261, 1352, 1374, 1388, 1408, 1411, 1447, 1452, 1458, 1464, 1476, 1488, 1788, 1814, 1863, 3062, 3069, 3073, 3074, 3107, 3129, 3158, 3175, 3176, 3192
Zero-point energy: 110.3 kcal/mol
Entropy at 298.15 K (vibrations below 60 cm^-1 counted as 60): 530.4 J/(mol K)
Rotational constants (GHz): 1.601, 0.270, 0.255

24
CC(=O)OC(=O)CCC(=O)S(C)(=O)=O
C -0.636 0.743 -1.540
H -1.379 2.583 -0.701
C -0.655 1.804 -0.459
H 2.756 -2.038 -1.875
H 0.505 -0.013 2.823
C 0.437 -0.273 -1.282
H 0.314 2.288 -0.352
C -0.803 1.641 3.220
H 1.937 -3.394 -2.710
H 0.063 0.254 4.537
H -1.100 -0.447 3.392
O -0.681 -2.283 -2.576
C -0.289 0.266 3.511
C -1.048 1.216 0.870
H -1.584 0.205 -1.597
O -1.606 0.165 1.021
H -0.454 1.173 -2.527
O 1.013 -0.900 -3.761
C 1.838 -2.609 -1.963
H 1.533 -3.023 -1.007
O -0.734 2.066 1.880
S 0.559 -1.565 -2.574
O 1.196 -0.291 -0.351
O -1.181 2.432 4.022

CNc1ccc(N[C@@H](c2ccccc2)C(F)(F)F)nn1, C13H13F3N4:

Harmonic vibrations (cm^-1): 18, 29, 43, 58, 83, 92, 106, 140, 167, 186, 205, 232, 270, 293, 309, 322, 352, 408, 414, 438, 458, 501, 524, 534, 553, 569, 613, 620, 628, 650, 656, 710, 719, 769, 777, 822, 840, 846, 859, 885, 913, 939, 980, 989, 1008, 1020, 1043, 1052, 1082, 1101, 1130, 1140, 1154, 1155, 1172, 1175, 1206, 1215, 1224, 1236, 1275, 1296, 1303, 1326, 1355, 1375, 1388, 1404, 1458, 1482, 1490, 1493, 1516, 1522, 1535, 1547, 1614, 1635, 1654, 1671, 3029, 3113, 3118, 3153, 3180, 3181, 3186, 3193, 3198, 3201, 3209, 3580, 3626
Zero-point energy: 158.6 kcal/mol
Entropy at 298.15 K (vibrations below 60 cm^-1 counted as 60): 568.3 J/(mol K)
Rotational constants (GHz): 0.494, 0.212, 0.174

33
CNc1ccc(N[C@@H](c2ccccc2)C(F)(F)F)nn1
H 2.635 -3.062 0.688
H -2.403 -0.248 -0.418
N 1.165 2.117 -0.010
F -2.956 -2.002 -2.154
C 0.716 -3.809 1.291
C -0.871 -1.016 -1.576
N 0.418 1.141 -0.569
H 3.342 3.180 0.991
H 2.740 4.395 -0.129
H 0.957 4.701 1.774
H -0.032 -0.569 -2.106
H 1.699 -1.480 -0.968
N 1.436 3.874 1.464
C -0.333 -2.036 -0.595
C 1.043 -2.123 -0.398
C 1.566 -3.007 0.541
C -0.754 2.876 1.212
C -0.863 1.044 -0.286
C -1.511 1.916 0.620
F -1.197 -2.692 -3.198
H -1.326 -4.347 1.681
C -0.660 -3.724 1.102
C -1.183 -2.840 0.167
F -2.010 -0.746 -3.622
H 1.120 -4.496 2.020
C 2.763 4.096 0.921
C -1.764 -1.618 -2.646
N -1.606 0.069 -0.949
H -1.172 3.570 1.929
H -2.568 1.813 0.826
C 0.617 2.944 0.859
H -2.254 -2.789 0.026
H 3.247 4.869 1.512

CC(C)(C)Oc1ncsc1CCl, C8H12ClNOS:

Harmonic vibrations (cm^-1): 26, 33, 69, 104, 125, 206, 220, 228, 263, 278, 298, 332, 355, 391, 415, 470, 490, 516, 588, 683, 702, 729, 760, 774, 819, 846, 890, 912, 935, 942, 969, 1056, 1059, 1073, 1177, 1213, 1249, 1282, 1284, 1301, 1306, 1379, 1406, 1407, 1428, 1454, 1477, 1484, 1493, 1495, 1504, 1508, 1528, 1588, 3040, 3042, 3046, 3106, 3118, 3121, 3128, 3129, 3131, 3154, 3172, 3232
Zero-point energy: 120.0 kcal/mol
Entropy at 298.15 K (vibrations below 60 cm^-1 counted as 60): 474.5 J/(mol K)
Rotational constants (GHz): 0.926, 0.578, 0.404

24
CC(C)(C)Oc1ncsc1CCl
C -0.320 -1.113 0.407
H 0.830 -2.805 2.888
H 1.203 2.433 0.467
H 2.334 -0.402 -1.765
H -3.640 -1.609 0.282
H 2.911 1.062 -0.957
C 0.217 -2.296 2.161
H 1.043 2.350 -2.085
C 0.810 0.701 -0.726
H -2.657 -0.552 -0.755
C 0.614 1.519 0.539
H 0.445 0.864 -2.837
C 0.387 1.491 -1.949
H -0.435 1.790 0.662
H 2.531 -0.388 -0.007
H 0.944 0.973 1.421
S -1.492 -2.323 2.283
N 0.704 -1.644 1.144
C -2.845 -0.872 0.264
H -0.637 1.846 -1.837
C 2.239 0.208 -0.868
C -1.589 -1.365 0.863
Cl -3.489 0.569 1.140
O -0.108 -0.438 -0.736

NS(=O)(=O)c1cccc(OC(=O)/C=C\c2nc[nH]n2)c1, C11H10N4O4S:

Harmonic vibrations (cm^-1): 16, 29, 31, 45, 73, 88, 115, 128, 148, 162, 196, 235, 265, 282, 304, 322, 365, 413, 448, 451, 485, 493, 517, 533, 558, 569, 594, 610, 654, 681, 692, 698, 710, 742, 800, 802, 853, 880, 896, 914, 932, 936, 960, 986, 996, 997, 1006, 1019, 1085, 1098, 1107, 1120, 1159, 1176, 1178, 1190, 1235, 1240, 1302, 1310, 1340, 1374, 1382, 1404, 1464, 1482, 1506, 1515, 1540, 1587, 1640, 1644, 1695, 1817, 3191, 3197, 3209, 3212, 3221, 3245, 3257, 3547, 3667, 3676
Zero-point energy: 135.3 kcal/mol
Entropy at 298.15 K (vibrations below 60 cm^-1 counted as 60): 570.8 J/(mol K)
Rotational constants (GHz): 0.488, 0.224, 0.176

30
NS(=O)(=O)c1cccc(OC(=O)/C=C\c2nc[nH]n2)c1
C -0.438 -3.377 1.130
H -0.313 4.862 1.294
H -3.368 3.123 -1.790
C -1.592 2.861 -0.598
C 0.162 2.926 0.557
O 3.476 -1.858 2.092
O -1.934 -0.490 -0.530
C -1.364 -2.568 0.476
C -2.675 1.161 -2.027
H -0.747 -4.337 1.518
H 1.098 2.708 1.044
C 1.240 -1.707 0.802
C -1.687 0.082 -1.742
N 3.654 -1.521 -0.345
O -0.837 -0.286 -2.500
H 3.867 -0.723 -0.924
C -2.622 2.393 -1.512
N -0.478 2.140 -0.280
C 0.873 -2.951 1.303
H 1.596 -3.554 1.832
H -2.392 -2.878 0.353
N -0.530 4.065 0.725
S 2.878 -1.105 1.037
H 0.617 0.091 -0.219
C 0.339 -0.886 0.142
N -1.661 4.048 -0.010
O 2.800 0.323 1.079
H -3.445 0.905 -2.741
H 4.448 -2.115 -0.161
C -0.965 -1.332 -0.004